Calculated geometry (gas phase, Å, at the energy minimum)

CC(=O)N/C=N\C(=O)CC#N, C6H7N3O2

Rotational constants (GHz): 3.429, 0.453, 0.402

18
C6H7N3O2
C -1.039 1.079 -3.048
C -0.100 0.015 -2.564
O 0.530 -0.725 -3.277
N -0.006 -0.055 -1.165
C 0.795 -0.954 -0.547
N 0.973 -1.106 0.727
C 0.281 -0.272 1.603
O -0.507 0.611 1.314
C 0.628 -0.598 3.042
C -0.054 0.254 4.008
N -0.583 0.920 4.790
H -2.039 0.902 -2.653
H -1.062 1.066 -4.132
H -0.710 2.056 -2.696
H -0.529 0.569 -0.561
H 1.333 -1.603 -1.227
H 0.382 -1.644 3.225
H 1.708 -0.512 3.162

C=C[C@@H](OC(=O)C[C@H]1CO1)c1ccccc1, C13H14O3

Rotational constants (GHz): 0.865, 0.285, 0.243

30
C13H14O3
C 2.277 1.543 1.999
C 1.599 0.412 2.177
C 0.481 -0.080 1.312
O 0.269 0.887 0.261
C -0.973 0.935 -0.249
O -1.903 0.288 0.161
C -1.035 1.893 -1.408
C -2.448 2.202 -1.805
C -3.113 3.410 -1.332
O -2.598 3.329 -2.667
C 0.770 -1.432 0.703
C -0.205 -2.426 0.709
C 0.052 -3.664 0.127
C 1.282 -3.909 -0.471
C 2.257 -2.915 -0.486
C 2.003 -1.683 0.102
H 2.050 2.212 1.183
H 3.073 1.818 2.675
H 1.846 -0.249 2.999
H -0.437 -0.148 1.896
H -0.499 2.808 -1.158
H -0.500 1.433 -2.242
H -3.064 1.351 -2.067
H -4.192 3.435 -1.260
H -2.575 4.086 -0.679
H -1.169 -2.221 1.155
H -0.708 -4.431 0.137
H 1.482 -4.870 -0.924
H 3.215 -3.104 -0.949
H 2.761 -0.911 0.100

C=C[C@@H](CC(C)=O)S/C=C\c1ccc(C#N)cc1, C15H15NOS

Rotational constants (GHz): 0.976, 0.134, 0.132

33
C15H15NOS
C 2.591 2.048 -2.080
C 2.145 0.799 -2.220
C 1.951 -0.182 -1.105
C 2.518 0.244 0.245
C 4.019 0.475 0.246
C 4.885 -0.597 -0.363
O 4.493 1.475 0.739
S 0.182 -0.639 -0.960
C -0.499 0.918 -0.571
C -1.676 1.167 0.028
C -2.667 0.216 0.528
C -3.522 0.630 1.559
C -4.461 -0.228 2.103
C -4.574 -1.530 1.608
C -5.544 -2.426 2.166
N -6.327 -3.147 2.622
C -3.752 -1.951 0.562
C -2.810 -1.084 0.028
H 2.885 2.458 -1.123
H 2.686 2.692 -2.942
H 1.864 0.438 -3.202
H 2.389 -1.139 -1.401
H 2.307 -0.548 0.968
H 2.037 1.153 0.605
H 4.594 -1.583 -0.001
H 4.756 -0.592 -1.447
H 5.926 -0.401 -0.127
H 0.118 1.756 -0.872
H -1.908 2.212 0.197
H -3.435 1.638 1.943
H -5.106 0.097 2.905
H -3.858 -2.951 0.168
H -2.209 -1.417 -0.805

O=C(O)c1cc2cccc(Cl)c2[nH]1, C9H6ClNO2

Rotational constants (GHz): 1.266, 0.478, 0.347

19
C9H6ClNO2
O 0.319 -2.423 2.945
C 0.798 -2.358 1.838
O 1.667 -3.259 1.350
C 0.496 -1.292 0.887
C 0.942 -1.058 -0.390
C 0.302 0.138 -0.834
C 0.336 0.885 -2.023
C -0.433 2.027 -2.110
C -1.245 2.454 -1.039
C -1.291 1.729 0.131
Cl -2.273 2.207 1.469
C -0.518 0.572 0.233
N -0.386 -0.308 1.263
H 1.798 -3.911 2.048
H 1.638 -1.675 -0.930
H 0.952 0.571 -2.853
H -0.421 2.616 -3.015
H -1.838 3.352 -1.128
H -0.842 -0.266 2.158

COC(=O)[C@@H](C)CCC(C)(C)C, C10H20O2

Rotational constants (GHz): 1.488, 0.453, 0.403

32
C10H20O2
C 2.707 -2.916 1.746
O 1.546 -2.783 0.918
C 0.722 -1.783 1.276
O 0.948 -1.042 2.199
C -0.522 -1.749 0.420
C -1.622 -2.512 1.160
C -0.934 -0.310 0.133
C 0.091 0.429 -0.718
C -0.229 1.894 -1.044
C -1.543 2.006 -1.814
C 0.902 2.437 -1.915
C -0.310 2.727 0.235
H 2.416 -3.113 2.774
H 3.262 -3.753 1.337
H 3.301 -2.007 1.713
H -0.295 -2.265 -0.515
H -1.325 -3.540 1.362
H -2.531 -2.530 0.559
H -1.845 -2.022 2.107
H -1.900 -0.333 -0.374
H -1.077 0.198 1.088
H 0.219 -0.112 -1.662
H 1.060 0.402 -0.208
H -1.519 1.387 -2.714
H -2.393 1.694 -1.209
H -1.716 3.038 -2.121
H 1.858 2.377 -1.392
H 0.725 3.481 -2.176
H 0.988 1.867 -2.841
H -1.141 2.417 0.867
H -0.452 3.781 -0.009
H 0.609 2.634 0.816